**Isomers of C10H8BrN, computed (gas phase, 298.15 K, ±0.01 eV)**

{"isomer": "N#Cc1ccc(/C=C/CBr)cc1", "delta_h_relative_to_the_lowest_isomer_listed_ev": 0.000}
{"isomer": "N#Cc1ccc(/C=C\\CBr)cc1", "delta_h_relative_to_the_lowest_isomer_listed_ev": 0.056}